# Arch cut from calcium oxide, Ca16O16, heated, 1.5 ps at each temperature, calculated

temperature (K): 300, 700, 1100, 1600, 2200
bonds left from before heating: 100%, 98%, 92%, 92%, 86%
pieces: 1, 1, 1, 1, 1
outcome: bends but holds, bends but holds, bends but holds, bends but holds, bends but holds

---

# Dumbbell cut from gallium nitride, Ga11N11, heated, 1.5 ps at each temperature

temperature (K)	bonds left from before heating	pieces	outcome
300	100%	1	bends but holds
700	100%	1	bends but holds
1100	100%	1	bends but holds
1600	86%	2	loses a piece
2200	64%	3	loses its order and sheds a piece

Pieces at the end of 1600 K: Ga11N9 and N2 (nitrogen)

---

# Pyramid cut from magnesium oxide, Mg13O13, heated, 1.5 ps at each temperature

{"temperature (K)": "300", "bonds left from before heating": "98%", "pieces": "1", "outcome": "bends but holds"}
{"temperature (K)": "700", "bonds left from before heating": "87%", "pieces": "1", "outcome": "bends but holds"}
{"temperature (K)": "1100", "bonds left from before heating": "87%", "pieces": "1", "outcome": "bends but holds"}
{"temperature (K)": "1600", "bonds left from before heating": "72%", "pieces": "1", "outcome": "rearranges"}
{"temperature (K)": "2200", "bonds left from before heating": "70%", "pieces": "1", "outcome": "loses its order and draws into a ball"}

Relaxed (Å):
O (-3.80, -1.81, -0.28); Mg (-3.82, 0.02, -0.37); O (-4.02, 1.91, -0.43); Mg (-3.77, 3.54, -1.16); Mg (-2.16, -1.90, 0.59); O (-1.69, -1.74, 2.71); O (-2.01, 0.21, 0.45); Mg (-1.83, 0.24, 2.37); Mg (-2.17, 2.25, 0.57); O (-1.75, 2.15, 2.47); O (-2.10, 4.08, -0.69); O (-0.16, -1.85, 0.15); Mg (0.17, -1.89, 2.09); Mg (-0.17, 0.17, -0.17); O (0.16, 0.03, 2.98); Mg (-0.82, -1.11, 4.40); O (-0.10, 2.17, 0.14); Mg (0.16, 2.04, 2.45); Mg (-0.28, 3.84, -0.77); Mg (1.78, -1.71, 0.07); O (2.09, -1.84, 1.93); O (1.82, 0.16, -0.14); Mg (2.06, 0.07, 2.21); Mg (1.94, 2.06, 0.20); O (2.05, 1.98, 2.11); O (1.60, 3.60, -1.01)

---

# Spiral cut from calcium oxide, Ca13O13

Root-mean-square spreads of the atoms along three axes (Å): as cut 5.0 × 4.1 × 1.1, relaxed 4.0 × 1.3 × 1.2

Energy released: 36.7 eV, ±2%